**Electron affinities of radicals (calculated, gas phase, 298.15 K, ±0.4 kcal/mol)**

radical	anion	electron affinity (kcal/mol)
O=C[CH]C(O)[N+](=O)[O-]	O=C[CH-]C(O)[N+](=O)[O-]	72.7
COC(=O)[C](O)Cl	COC(=O)[C-](O)Cl	33.0